A distorted molecule: calculated positions (bohr), relaxed positions (bohr), forces (hartree/bohr, ±0.00018) and work on the way back, half of force times distance (hartree); atoms in the order of the SMILES, hydrogens last

C=C(O)CC#N

11
positions, relaxed positions, forces, work
C -2.122 1.452 0.742 -2.146 1.446 0.719 -0.0187 -0.0051 -0.0062 0.0003
C -0.954 -0.394 -0.494 -0.919 -0.356 -0.532 0.0205 0.0094 -0.0012 0.0006
O -1.991 -1.971 -2.221 -1.987 -2.002 -2.202 -0.0061 -0.0047 -0.0002 0.0001
C 1.850 -0.974 -0.345 1.854 -0.927 -0.351 0.0068 0.0296 0.0085 0.0007
C 3.307 0.697 1.406 3.203 0.723 1.396 -0.0220 -0.0136 -0.0120 0.0010
N 4.292 2.020 2.827 4.268 2.028 2.785 0.0058 0.0041 0.0035 -0.0001
H -4.164 1.725 0.464 -4.153 1.720 0.466 0.0120 0.0007 0.0032 0.0001
H -1.107 2.662 2.003 -1.150 2.665 2.011 0.0019 0.0026 0.0042 0.0000
H -3.782 -1.671 -2.284 -3.766 -1.657 -2.313 0.0003 -0.0002 -0.0010 0.0000
H 2.072 -2.863 0.280 2.100 -2.883 0.245 0.0038 -0.0206 0.0048 0.0002
H 2.753 -0.791 -2.182 2.700 -0.762 -2.224 -0.0043 -0.0022 -0.0036 0.0002

Sum of the work: 0.0029 hartree. Energy above the relaxed shape: 0.0029 hartree